**Reaction energies (calculated, isolated molecules, 298.15 K, machine-learned potential, ±0.9 kcal/mol)**

reaction: type | heat of reaction (kcal/mol) | Gibbs energy of reaction (kcal/mol)
- CC(C)(C)c1ccc2ccc(C(N)=O)cc2n1 + methane, C → Cc1ccc2ccc(C(C)(C)C)nc2c1 + formamide, NC=O: exchange of groups with methane | 8.1 | 5.2
- CC(C)(C)c1ccc2ccc(C(N)=O)cc2n1 + chlorine, ClCl → CC(C)(C)c1ccc2c(Cl)cc(C(N)=O)cc2n1 + hydrogen chloride, Cl: chlorination of the aromatic ring | -28.9 | -28.3
- CC(C)(C)c1ccc2ccc(C(N)=O)cc2n1 + chlorine, ClCl → CC(C)(C)c1ccc2ccc(C(N)=O)c(Cl)c2n1 + hydrogen chloride, Cl: chlorination of the aromatic ring | -25.3 | -24.5
- CC(C)(C)c1ccc2ccc(C(N)=O)cc2n1 + chlorine, ClCl → CC(C)(CCl)c1ccc2ccc(C(N)=O)cc2n1 + hydrogen chloride, Cl: chlorination of a saturated carbon | -29.2 | -28.2
- CC(C)(C)c1ccc2ccc(C(N)=O)cc2n1 + nitric acid, O[N+](=O)[O-] → CC(C)(C)c1ccc2cc([N+](=O)[O-])c(C(N)=O)cc2n1 + water, O: nitration of the aromatic ring with nitric acid | -24.4 | -22.8
- CC(C)(C)c1ccc2ccc(C(N)=O)cc2n1 + water, O → CC(C)(C)c1ccc2ccc(C(=O)O)cc2n1 + ammonia, N: hydrolysis of the C(=O)-N bond | 0.3 | 0.5
- CC(C)(C)c1ccc2ccc(C(N)=O)cc2n1 + nitric acid, O[N+](=O)[O-] → CC(C)(C)c1cc([N+](=O)[O-])c2ccc(C(N)=O)cc2n1 + water, O: nitration of the aromatic ring with nitric acid | -25.1 | -23.7
- CC(C)(C)c1ccc2ccc(C(N)=O)nc2c1 + chlorine, ClCl → CC(C)(C)c1ccc2c(Cl)cc(C(N)=O)nc2c1 + hydrogen chloride, Cl: chlorination of the aromatic ring | -29.2 | -28.7
- CC(C)(C)c1ccc2ccc(C(N)=O)nc2c1 + nitric acid, O[N+](=O)[O-] → CC(C)(C)c1cc2nc(C(N)=O)ccc2cc1[N+](=O)[O-] + water, O: nitration of the aromatic ring with nitric acid | -22.0 | -20.5
- CC(C)(C)c1ccc2ccc(C(N)=O)nc2c1 + methane, C → isobutane, CC(C)C + Cc1ccc2ccc(C(N)=O)nc2c1: exchange of groups with methane | 3.3 | 0.5
- CC(C)(C)c1ccc2ccc(C(N)=O)nc2c1 + water, O → CC(C)(C)c1ccc2ccc(C(=O)O)nc2c1 + ammonia, N: hydrolysis of the C(=O)-N bond | 3.2 | 3.6
- CC(C)(C)c1ccc2ccc(C(N)=O)nc2c1 + chlorine, ClCl → CC(C)(CCl)c1ccc2ccc(C(N)=O)nc2c1 + hydrogen chloride, Cl: chlorination of a saturated carbon | -28.2 | -27.3
- CC(C)(C)c1ccc2ccc(C(N)=O)nc2c1 + nitric acid, O[N+](=O)[O-] → CC(C)(C)c1ccc2c([N+](=O)[O-])cc(C(N)=O)nc2c1 + water, O: nitration of the aromatic ring with nitric acid | -24.7 | -23.3
- CC(C)(C)c1ccc2ccc(C(N)=O)nc2c1 + chlorine, ClCl → CC(C)(C)c1cc2nc(C(N)=O)ccc2cc1Cl + hydrogen chloride, Cl: chlorination of the aromatic ring | -25.0 | -24.3
- CC(C)(C)c1ccc2ccc(C3CC3)nc2c1 + hydrogen, [H][H] → CCCc1ccc2ccc(C(C)(C)C)cc2n1: opening of the three-membered ring with hydrogen | -33.9 | -26.1
- CC(C)(C)c1ccc2ccc(C3CC3)nc2c1 + nitric acid, O[N+](=O)[O-] → CC(C)(C)c1ccc2ccc(C3CC3)nc2c1[N+](=O)[O-] + water, O: nitration of the aromatic ring with nitric acid | -22.4 | -20.6
- CC(C)(C)c1ccc2ccc(C3CC3)nc2c1 + nitric acid, O[N+](=O)[O-] → CC(C)(C)c1ccc2cc([N+](=O)[O-])c(C3CC3)nc2c1 + water, O: nitration of the aromatic ring with nitric acid | -25.9 | -24.4
- CC(C)(C)c1ccc2ccc(C3CC3)nc2c1 + chlorine, ClCl → CC(C)(C)c1ccc2ccc(C3(Cl)CC3)nc2c1 + hydrogen chloride, Cl: chlorination of a saturated carbon | -28.1 | -27.0
- CC(C)(C)c1ccc2ccc(C3CC3)nc2c1 + chlorine, ClCl → CC(C)(CCl)c1ccc2ccc(C3CC3)nc2c1 + hydrogen chloride, Cl: chlorination of a saturated carbon | -27.7 | -26.9
- CC(C)(C)c1ccc2ccc(C3CC3)nc2c1 + chlorine, ClCl → CC(C)(C)c1cc2nc(C3CC3)ccc2cc1Cl + hydrogen chloride, Cl: chlorination of the aromatic ring | -25.4 | -24.6
- CC(C)(C)c1ccc2ccc(C3CC3)nc2c1 + methane, C → isobutane, CC(C)C + Cc1ccc2ccc(C3CC3)nc2c1: exchange of groups with methane | 3.3 | 0.5
- CC(C)(C)c1ccc2ccc(C3CC3)nc2c1 + chlorine, ClCl → CC(C)(C)c1ccc2ccc(C3CC3)nc2c1Cl + hydrogen chloride, Cl: chlorination of the aromatic ring | -23.3 | -22.3
- CC(C)(C)c1ccc2ccc(C=O)cc2n1 + hydroxylamine, NO → CC(C)(C)c1ccc2ccc(C=NO)cc2n1 + water, O: oxime formation | -12.7 | -11.2
- CC(C)(C)c1ccc2ccc(C=O)cc2n1 + hydrogen peroxide, OO → CC(C)(C)c1ccc2ccc(C(=O)O)cc2n1 + water, O: oxidation of the C(=O)-H group with hydrogen peroxide | -86.7 | -85.2
- CC(C)(C)c1ccc2ccc(C=O)cc2n1 + methane, C → ethane, CC + CC(C)c1ccc2ccc(C=O)cc2n1: exchange of groups with methane | 4.1 | 2.5
- CC(C)(C)c1ccc2ccc(C=O)cc2n1 + water, O → CC(C)(C)c1ccc2ccc(C(O)O)cc2n1: hydration of the carbonyl group | -2.9 | 8.5
- CC(C)(C)c1ccc2ccc(C=O)cc2n1 + chlorine, ClCl → CC(C)(C)c1nc2cc(C=O)ccc2cc1Cl + hydrogen chloride, Cl: chlorination of the aromatic ring | -24.9 | -24.2
- CC(C)(C)c1ccc2ccc(C=O)cc2n1 + chlorine, ClCl → CC(C)(C)c1cc(Cl)c2ccc(C=O)cc2n1 + hydrogen chloride, Cl: chlorination of the aromatic ring | -29.2 | -28.5
- CC(C)(C)c1ccc2ccc(C=O)cc2n1 + nitric acid, O[N+](=O)[O-] → CC(C)(C)c1cc([N+](=O)[O-])c2ccc(C=O)cc2n1 + water, O: nitration of the aromatic ring with nitric acid | -24.9 | -23.6
- CC(C)(C)c1ccc2ccc(C=O)cc2n1 + methanol, CO → COC(O)c1ccc2ccc(C(C)(C)C)nc2c1: addition of methanol to the carbonyl group | -7.8 | 4.9
- CC(C)(C)c1ccc2ccc(C=O)nc2c1 + methane, C → isobutane, CC(C)C + Cc1ccc2ccc(C=O)nc2c1: exchange of groups with methane | 3.3 | 0.6
- CC(C)(C)c1ccc2ccc(C=O)nc2c1 + nitric acid, O[N+](=O)[O-] → CC(C)(C)c1ccc2cc([N+](=O)[O-])c(C=O)nc2c1 + water, O: nitration of the aromatic ring with nitric acid | -20.5 | -19.2
- CC(C)(C)c1ccc2ccc(C=O)nc2c1 + chlorine, ClCl → CC(C)(C)c1ccc2c(Cl)cc(C=O)nc2c1 + hydrogen chloride, Cl: chlorination of the aromatic ring | -29.1 | -28.5
- CC(C)(C)c1ccc2ccc(C=O)nc2c1 + chlorine, ClCl → CC(C)(CCl)c1ccc2ccc(C=O)nc2c1 + hydrogen chloride, Cl: chlorination of a saturated carbon | -28.1 | -27.3
- CC(C)(C)c1ccc2ccc(C=O)nc2c1 + water, O → CC(C)(C)c1ccc2ccc(C(O)O)nc2c1: hydration of the carbonyl group | -6.1 | 5.3
- CC(C)(C)c1ccc2ccc(C=O)nc2c1 + hydroxylamine, NO → CC(C)(C)c1ccc2ccc(C=NO)nc2c1 + water, O: oxime formation | -13.5 | -12.1
- CC(C)(C)c1ccc2ccc(C=O)nc2c1 + methylamine, CN → CN=Cc1ccc2ccc(C(C)(C)C)cc2n1 + water, O: imine formation with methylamine | -6.3 | -5.0
- CC(C)(C)c1ccc2ccc(C=O)nc2c1 + methane, C → formaldehyde, C=O + Cc1ccc2ccc(C(C)(C)C)cc2n1: exchange of groups with methane | 11.8 | 9.8
- CC(C)(C)c1ccc2ccc(CO)nc2c1 + nitric acid, O[N+](=O)[O-] → CC(C)(C)c1ccc2cc([N+](=O)[O-])c(CO)nc2c1 + water, O: nitration of the aromatic ring with nitric acid | -26.5 | -24.5
- CC(C)(C)c1ccc2ccc(CO)nc2c1 + chlorine, ClCl → CC(C)(C)c1ccc2ccc(CO)nc2c1Cl + hydrogen chloride, Cl: chlorination of the aromatic ring | -23.1 | -22.1
- CC(C)(C)c1ccc2ccc(CO)nc2c1 + nitric acid, O[N+](=O)[O-] → CC(C)(C)c1cc2nc(CO)ccc2cc1[N+](=O)[O-] + water, O: nitration of the aromatic ring with nitric acid | -22.4 | -20.8
- CC(C)(C)c1ccc2ccc(CO)nc2c1 + chlorine, ClCl → CC(C)(C)c1cc(Cl)c2ccc(CO)nc2c1 + hydrogen chloride, Cl: chlorination of the aromatic ring | -29.4 | -28.9
- CC(C)(C)c1ccc2ccc(CO)nc2c1 + chlorine, ClCl → CC(C)(C)c1ccc2ccc(C(O)Cl)nc2c1 + hydrogen chloride, Cl: chlorination of a saturated carbon | -33.3 | -32.4
- CC(C)(C)c1ccc2ccc(CO)nc2c1 + methane, C → ethane, CC + CC(C)c1ccc2ccc(CO)nc2c1: exchange of groups with methane | 4.0 | 2.3
- CC(C)(C)c1ccc2ccc(CO)nc2c1 + chlorine, ClCl → CC(C)(CCl)c1ccc2ccc(CO)nc2c1 + hydrogen chloride, Cl: chlorination of a saturated carbon | -28.1 | -27.4
- CC(C)(C)c1ccc2ccc(CO)nc2c1 → CC(C)(C)c1ccc2ccc(C=O)nc2c1 + hydrogen, [H][H]: loss of hydrogen from the alcohol | 18.0 | 9.3
- CC(C)(C)c1ccc2ccc(Cl)cc2n1 + chlorine, ClCl → CC(C)(C)c1nc2cc(Cl)ccc2cc1Cl + hydrogen chloride, Cl: chlorination of the aromatic ring | -24.9 | -24.2
- CC(C)(C)c1ccc2ccc(Cl)cc2n1 + methane, C → ethane, CC + CC(C)c1ccc2ccc(Cl)cc2n1: exchange of groups with methane | 4.1 | 2.5
- CC(C)(C)c1ccc2ccc(Cl)cc2n1 + nitric acid, O[N+](=O)[O-] → CC(C)(C)c1nc2cc(Cl)ccc2cc1[N+](=O)[O-] + water, O: nitration of the aromatic ring with nitric acid | -21.9 | -20.3
- CC(C)(C)c1ccc2ccc(Cl)cc2n1 + chlorine, ClCl → CC(C)(CCl)c1ccc2ccc(Cl)cc2n1 + hydrogen chloride, Cl: chlorination of a saturated carbon | -29.3 | -28.3
- CC(C)(C)c1ccc2ccc(Cl)cc2n1 + chlorine, ClCl → CC(C)(C)c1ccc2c(Cl)cc(Cl)cc2n1 + hydrogen chloride, Cl: chlorination of the aromatic ring | -28.6 | -28.0
- CC(C)(C)c1ccc2ccc(Cl)cc2n1 + nitric acid, O[N+](=O)[O-] → CC(C)(C)c1ccc2c([N+](=O)[O-])cc(Cl)cc2n1 + water, O: nitration of the aromatic ring with nitric acid | -25.8 | -24.3
- CC(C)(C)c1ccc2ccc(N)nc2c1 + chlorine, ClCl → CC(C)(C)c1ccc2c(Cl)cc(N)nc2c1 + hydrogen chloride, Cl: chlorination of the aromatic ring | -29.6 | -29.0
- CC(C)(C)c1ccc2ccc(N)nc2c1 + methane, C → isobutane, CC(C)C + Cc1ccc2ccc(N)nc2c1: exchange of groups with methane | 2.5 | -0.3
- CC(C)(C)c1ccc2ccc(N)nc2c1 + nitric acid, O[N+](=O)[O-] → CC(C)(C)c1ccc2ccc(N)nc2c1[N+](=O)[O-] + water, O: nitration of the aromatic ring with nitric acid | -23.2 | -21.5
- CC(C)(C)c1ccc2ccc(N)nc2c1 + nitric acid, O[N+](=O)[O-] → CC(C)(C)c1ccc2c([N+](=O)[O-])cc(N)nc2c1 + water, O: nitration of the aromatic ring with nitric acid | -26.7 | -25.3
- CC(C)(C)c1ccc2ccc(N)nc2c1 + chlorine, ClCl → CC(C)(CCl)c1ccc2ccc(N)nc2c1 + hydrogen chloride, Cl: chlorination of a saturated carbon | -29.2 | -28.6
- CC(C)(C)c1ccc2ccc(N)nc2c1 + chlorine, ClCl → CC(C)(C)c1ccc2ccc(N)nc2c1Cl + hydrogen chloride, Cl: chlorination of the aromatic ring | -24.0 | -23.1
- CC(C)(C)c1ccc2ccc(N)nc2c1 + methane, C → ethane, CC + CC(C)c1ccc2ccc(N)nc2c1: exchange of groups with methane | 3.2 | 1.6
- CC(C)(C)c1ccc2ccc(O)nc2c1 + nitric acid, O[N+](=O)[O-] → CC(C)(C)c1cc2nc(O)ccc2cc1[N+](=O)[O-] + water, O: nitration of the aromatic ring with nitric acid | -23.7 | -22.2
- CC(C)(C)c1ccc2ccc(O)nc2c1 + chlorine, ClCl → CC(C)(CCl)c1ccc2ccc(O)nc2c1 + hydrogen chloride, Cl: chlorination of a saturated carbon | -29.1 | -28.4
- CC(C)(C)c1ccc2ccc(O)nc2c1 + chlorine, ClCl → CC(C)(C)c1ccc2ccc(O)nc2c1Cl + hydrogen chloride, Cl: chlorination of the aromatic ring | -23.8 | -22.9
- CC(C)(C)c1ccc2ccc(O)nc2c1 + methane, C → isobutane, CC(C)C + Cc1ccc2ccc(O)nc2c1: exchange of groups with methane | 2.5 | -0.2
- CC(C)(C)c1ccc2ccc(O)nc2c1 + chlorine, ClCl → CC(C)(C)c1cc2nc(O)ccc2cc1Cl + hydrogen chloride, Cl: chlorination of the aromatic ring | -26.0 | -25.3
- CC(C)(C)c1ccc2ccc(O)nc2c1 + nitric acid, O[N+](=O)[O-] → CC(C)(C)c1cc([N+](=O)[O-])c2ccc(O)nc2c1 + water, O: nitration of the aromatic ring with nitric acid | -27.8 | -26.3
- CC(C)(C)c1ccc2ccc(S(C)(=O)=O)cc2n1 + chlorine, ClCl → CC(C)(C)c1ccc2ccc(S(=O)(=O)CCl)cc2n1 + hydrogen chloride, Cl: chlorination of a saturated carbon | -23.1 | -22.2
- CC(C)(C)c1ccc2ccc(S(C)(=O)=O)cc2n1 + chlorine, ClCl → CC(C)(C)c1cc(Cl)c2ccc(S(C)(=O)=O)cc2n1 + hydrogen chloride, Cl: chlorination of the aromatic ring | -29.2 | -28.6
- CC(C)(C)c1ccc2ccc(S(C)(=O)=O)cc2n1 + nitric acid, O[N+](=O)[O-] → CC(C)(C)c1ccc2cc([N+](=O)[O-])c(S(C)(=O)=O)cc2n1 + water, O: nitration of the aromatic ring with nitric acid | -23.0 | -21.2
- CC(C)(C)c1ccc2ccc(S(C)(=O)=O)cc2n1 + chlorine, ClCl → CC(C)(C)c1ccc2ccc(S(C)(=O)=O)c(Cl)c2n1 + hydrogen chloride, Cl: chlorination of the aromatic ring | -24.1 | -23.2
- CC(C)(C)c1ccc2ccc(S(C)(=O)=O)cc2n1 + nitric acid, O[N+](=O)[O-] → CC(C)(C)c1ccc2ccc(S(C)(=O)=O)c([N+](=O)[O-])c2n1 + water, O: nitration of the aromatic ring with nitric acid | -21.3 | -19.5
- CC(C)(C)c1ccc2ccc(S(C)(=O)=O)cc2n1 + methane, C → isobutane, CC(C)C + Cc1ccc2ccc(S(C)(=O)=O)cc2n1: exchange of groups with methane | 3.7 | 0.9
- CC(C)(C)c1ccc2ccc(S(C)(=O)=O)cc2n1 + chlorine, ClCl → CC(C)(CCl)c1ccc2ccc(S(C)(=O)=O)cc2n1 + hydrogen chloride, Cl: chlorination of a saturated carbon | -29.3 | -28.3
- CC(C)(C)c1ccc2ccc(S(C)(=O)=O)cc2n1 + methane, C → ethane, CC + CC(C)c1ccc2ccc(S(C)(=O)=O)cc2n1: exchange of groups with methane | 4.1 | 2.5
- CC(C)(C)c1ccc2ccc(S(C)(=O)=O)nc2c1 + chlorine, ClCl → CC(C)(C)c1ccc2cc(Cl)c(S(C)(=O)=O)nc2c1 + hydrogen chloride, Cl: chlorination of the aromatic ring | -23.5 | -22.8
- CC(C)(C)c1ccc2ccc(S(C)(=O)=O)nc2c1 + chlorine, ClCl → CC(C)(CCl)c1ccc2ccc(S(C)(=O)=O)nc2c1 + hydrogen chloride, Cl: chlorination of a saturated carbon | -27.9 | -27.1
- CC(C)(C)c1ccc2ccc(S(C)(=O)=O)nc2c1 + chlorine, ClCl → CC(C)(C)c1ccc2ccc(S(=O)(=O)CCl)nc2c1 + hydrogen chloride, Cl: chlorination of a saturated carbon | -23.3 | -22.4
- CC(C)(C)c1ccc2ccc(S(C)(=O)=O)nc2c1 + nitric acid, O[N+](=O)[O-] → CC(C)(C)c1ccc2ccc(S(C)(=O)=O)nc2c1[N+](=O)[O-] + water, O: nitration of the aromatic ring with nitric acid | -20.8 | -19.0
- CC(C)(C)c1ccc2ccc(S(C)(=O)=O)nc2c1 + methane, C → isobutane, CC(C)C + Cc1ccc2ccc(S(C)(=O)=O)nc2c1: exchange of groups with methane | 3.4 | 0.5
- CC(C)(C)c1ccc2ccc(S(C)(=O)=O)nc2c1 + nitric acid, O[N+](=O)[O-] → CC(C)(C)c1cc2nc(S(C)(=O)=O)ccc2cc1[N+](=O)[O-] + water, O: nitration of the aromatic ring with nitric acid | -21.4 | -19.8
- CC(C)(C)c1ccc2ccc(S(C)(=O)=O)nc2c1 + chlorine, ClCl → CC(C)(C)c1ccc2c(Cl)cc(S(C)(=O)=O)nc2c1 + hydrogen chloride, Cl: chlorination of the aromatic ring | -28.8 | -28.2
- CC(C)(C)c1ccc2ccc(S)cc2n1 + chlorine, ClCl → CC(C)(C)c1ccc2c(Cl)cc(S)cc2n1 + hydrogen chloride, Cl: chlorination of the aromatic ring | -29.1 | -28.6
- CC(C)(C)c1ccc2ccc(S)cc2n1 + nitric acid, O[N+](=O)[O-] → CC(C)(C)c1ccc2cc([N+](=O)[O-])c(S)cc2n1 + water, O: nitration of the aromatic ring with nitric acid | -27.1 | -25.1
- CC(C)(C)c1ccc2ccc(S)cc2n1 + nitric acid, O[N+](=O)[O-] → CC(C)(C)c1ccc2ccc(S)c([N+](=O)[O-])c2n1 + water, O: nitration of the aromatic ring with nitric acid | -24.8 | -23.2
- CC(C)(C)c1ccc2ccc(S)cc2n1 + methane, C → ethane, CC + CC(C)c1ccc2ccc(S)cc2n1: exchange of groups with methane | 4.0 | 2.3
- CC(C)(C)c1ccc2ccc(S)cc2n1 + chlorine, ClCl → CC(C)(C)c1nc2cc(S)ccc2cc1Cl + hydrogen chloride, Cl: chlorination of the aromatic ring | -25.1 | -24.5
- CC(C)(C)c1ccc2ccc(S)cc2n1 + chlorine, ClCl → CC(C)(CCl)c1ccc2ccc(S)cc2n1 + hydrogen chloride, Cl: chlorination of a saturated carbon | -29.4 | -28.5
- CC(C)(C)c1ccc2ccc(S)cc2n1 + methane, C → isobutane, CC(C)C + Cc1ccc2ccc(S)cc2n1: exchange of groups with methane | 3.6 | 0.7